Enthalpies of isomers, calculated (isolated molecules, 298.15 K, ±1 kJ/mol)

C12H16F3N3O4

isomer,enthalpy above the lowest of these (kJ/mol)
CCOc1c(O)n[nH]c1C(=O)N[C@H]1CC[C@@H](OC(F)(F)F)C1,3
CCOc1c(O)n[nH]c1C(=O)N[C@H]1CC[C@H](OC(F)(F)F)C1,0

C5H11BNO2P

isomer,enthalpy above the lowest of these (kJ/mol)
CP(C)/N=C\C=C\B(O)O,12
CP(C)/N=C/C=C\B(O)O,6
CP(C)/N=C\C=C/B(O)O,21
CP(C)/N=C/C=C/B(O)O,0

C6H6N4O

isomer,enthalpy above the lowest of these (kJ/mol)
C=Cc1nnncc1/C=N\O,8
C=Cc1nnncc1/C=N/O,0

C12H27NOSi2

isomer,enthalpy above the lowest of these (kJ/mol)
C[Si](C)(C)C[Si](C)(C)[C@]12NCC[C@@H]1CCO2,91
C[Si](C)(C)C[Si](C)(C)[C@]12NCC[C@H]1CCO2,0